Conformers (calculated, gas phase, atoms numbered as in the SMILES, hydrogens last, ±0.4 kJ/mol)

O/N=C/n1c(Cl)cnc1Oc1cn[nH]c1F

| conformer | shape | ΔE (kJ/mol) |
| --- | --- | --- |
| 1 | H17-O1-N2-C3 -179°; N2-C3-N4-C5 4°; N8-C9-O10-C11 2°; C9-O10-C11-C12 114° | 0.0 |
| 2 | H17-O1-N2-C3 180°; N2-C3-N4-C5 -16°; N8-C9-O10-C11 -8°; C9-O10-C11-C12 29° | 0.5 |
| 3 | H17-O1-N2-C3 179°; N2-C3-N4-C5 180°; N8-C9-O10-C11 0°; C9-O10-C11-C12 119° | 0.9 |
| 4 | H17-O1-N2-C3 -179°; N2-C3-N4-C5 -179°; N8-C9-O10-C11 0°; C9-O10-C11-C12 -1° | 1.7 |

O/N=C\n1c(Cl)cnc1Oc1cn[nH]c1F

| conformer | shape | ΔE (kJ/mol) |
| --- | --- | --- |
| 1 | H17-O1-N2-C3 180°; N2-C3-N4-C5 127°; N8-C9-O10-C11 -26°; C9-O10-C11-C12 50° | 0.0 |
| 2 | H17-O1-N2-C3 179°; N2-C3-N4-C5 -127°; N8-C9-O10-C11 8°; C9-O10-C11-C12 112° | 0.3 |
| 3 | H17-O1-N2-C3 -179°; N2-C3-N4-C5 59°; N8-C9-O10-C11 1°; C9-O10-C11-C12 117° | 1.9 |
| 4 | H17-O1-N2-C3 -180°; N2-C3-N4-C5 59°; N8-C9-O10-C11 4°; C9-O10-C11-C12 -32° | 2.0 |

CSc1cncc(Br)c1

| conformer | shape | ΔE (kJ/mol) |
| --- | --- | --- |
| 1 | C1-S2-C3-C4 0° | 0.0 |
| 2 | C1-S2-C3-C4 -129° | 3.6 |

C=C(N)CO/C=C/N

| conformer | shape | ΔE (kJ/mol) |
| --- | --- | --- |
| 1 | C1-C2-N3-H11 -152°; C1-C2-C4-O5 141°; C2-C4-O5-C6 -74°; C4-O5-C6-C7 1°; C6-C7-N8-H17 -134° | 0.0 |
| 2 | C1-C2-N3-H11 -19°; C1-C2-C4-O5 134°; C2-C4-O5-C6 177°; C4-O5-C6-C7 4°; C6-C7-N8-H17 10° | 0.4 |
| 3 | C1-C2-N3-H11 148°; C1-C2-C4-O5 -134°; C2-C4-O5-C6 -171°; C4-O5-C6-C7 -136°; C6-C7-N8-H17 -140° | 2.8 |

O=[N+]([O-])[C@](Oc1ccccc1)(c1nnno1)C(F)(F)F

| conformer | shape | ΔE (kJ/mol) |
| --- | --- | --- |
| 1 | O1-N2-C4-O5 -8°; N2-C4-O5-C6 -91°; C4-O5-C6-C7 -89°; N2-C4-C12-N13 -144°; N2-C4-C17-F18 -54° | 0.0 |
| 2 | O1-N2-C4-O5 -177°; N2-C4-O5-C6 -93°; C4-O5-C6-C7 -90°; N2-C4-C12-N13 30°; N2-C4-C17-F18 -169° | 1.9 |
| 3 | O1-N2-C4-O5 -41°; N2-C4-O5-C6 -52°; C4-O5-C6-C7 -7°; N2-C4-C12-N13 114°; N2-C4-C17-F18 -73° | 8.7 |
| 4 | O1-N2-C4-O5 102°; N2-C4-O5-C6 -43°; C4-O5-C6-C7 90°; N2-C4-C12-N13 126°; N2-C4-C17-F18 166° | 9.4 |

N=C(CS)c1ccc(C(F)(F)F)cc1

| conformer | shape | ΔE (kJ/mol) |
| --- | --- | --- |
| 1 | N1-C2-C3-S4 -3°; C2-C3-S4-H18 -72°; N1-C2-C5-C6 10°; C7-C8-C9-F10 -87° | 0.0 |
| 2 | N1-C2-C3-S4 -105°; C2-C3-S4-H18 53°; N1-C2-C5-C6 -180°; C7-C8-C9-F10 -95° | 5.2 |
| 3 | N1-C2-C3-S4 91°; C2-C3-S4-H18 -57°; N1-C2-C5-C6 -148°; C7-C8-C9-F10 -87° | 6.0 |
| 4 | N1-C2-C3-S4 -115°; C2-C3-S4-H18 -68°; N1-C2-C5-C6 -141°; C7-C8-C9-F10 37° | 8.0 |
| 5 | N1-C2-C3-S4 0°; C2-C3-S4-H18 179°; N1-C2-C5-C6 180°; C7-C8-C9-F10 -154° | 9.1 |